Computed electron affinities of radicals (isolated molecules, 298.15 K, from a machine-learned potential, ±3 kJ/mol)

| radical | anion | electron affinity (kJ/mol) |
| --- | --- | --- |
| O=C([CH]C1CCCOC1)c1cccc2c1NCSC2 | O=C([CH-]C1CCCOC1)c1cccc2c1NCSC2 | 234 |
| O=C(CC1CCCOC1)c1cccc2c1[N]CSC2 | O=C(CC1CCCOC1)c1cccc2c1[N-]CSC2 | 242 |